**Cube of single atoms of N, N18, calculated**

Start (Å):
N 1.48 -0.06 -0.05
N 2.90 -0.00 -0.04
N 3.10 1.26 -0.05
N 3.16 2.76 0.14
N 1.99 2.98 0.03
N 0.60 3.05 -0.04
N 0.08 2.10 0.02
N -0.01 0.01 2.27
N 2.10 0.09 3.13
N 3.06 0.44 3.13
N 3.05 1.86 3.13
N 2.97 3.18 3.15
N 1.35 3.04 3.08
N 0.03 3.00 3.18
N 0.05 1.45 3.19
N 3.19 -0.03 1.62
N 3.02 3.01 1.65
N -0.07 3.10 1.54

Relaxed: N6, 2 N3 and 3 N2 (nitrogen)
Energy released: 47.1 eV, ±2%

Relaxed positions (Å):
N 1.17 0.86 -0.34
N 2.41 0.81 -0.17
N 3.52 0.66 -0.06
N 3.43 4.78 -0.95
N 3.17 3.73 -1.13
N 0.01 2.91 -0.74
N -0.73 2.16 -0.15
N -1.11 -0.17 2.31
N 2.28 -1.35 3.87
N 3.30 -0.73 4.13
N 3.57 2.43 3.46
N 4.16 3.47 3.19
N 0.64 3.64 3.87
N -0.44 3.51 3.75
N -0.24 0.22 2.85
N 2.88 -0.68 2.74
N 3.37 2.93 2.10
N 0.67 2.03 0.35

Heated to 2200 K, 1.5 ps at each temperature: 2 N3 and 6 N2

---

**Pair of linked rings of single atoms of Be and O, Be12O12**

Start (Å):
O (3.15, 0.05, 0.01); Be (2.57, 1.41, 0.08); O (1.54, 2.47, -0.05); Be (-0.02, 2.90, -0.01); O (-1.52, 2.78, 0.09); Be (-2.59, 1.44, -0.03); O (-2.94, -0.05, 0.03); Be (-2.59, -1.42, -0.07); O (-1.50, -2.76, -0.03); Be (-0.04, -2.96, 0.07); O (1.45, -2.53, 0.06); Be (2.52, -1.44, -0.08); O (6.23, 0.04, -0.05); Be (5.57, -0.01, 1.56); O (4.60, 0.01, 2.62); Be (3.10, -0.14, 3.03); O (1.57, 0.02, 2.67); Be (0.61, -0.03, 1.43); O (0.31, 0.04, 0.16); Be (0.49, 0.06, -1.42); O (1.52, -0.05, -2.63); Be (3.15, -0.02, -3.01); O (4.51, 0.06, -2.51); Be (5.52, 0.04, -1.62)

Relaxed: 2 Be6O6
Energy released: 8.9 eV, ±2%

Relaxed positions (Å):
O 2.99 -0.03 0.02
Be 2.47 1.34 0.02
O 1.64 2.49 0.02
Be 0.20 2.66 0.02
O -1.22 2.50 0.01
Be -1.96 1.26 0.01
O -2.66 0.00 -0.01
Be -1.98 -1.26 -0.01
O -1.24 -2.51 -0.03
Be 0.17 -2.68 -0.01
O 1.61 -2.52 -0.01
Be 2.46 -1.38 0.01
O 5.76 0.02 -0.02
Be 5.08 0.00 1.25
O 4.36 -0.00 2.50
Be 2.94 -0.01 2.68
O 1.50 -0.02 2.55
Be 0.65 -0.01 1.41
O 0.11 -0.01 0.06
Be 0.62 -0.00 -1.31
O 1.45 0.01 -2.47
Be 2.88 0.02 -2.65
O 4.30 0.03 -2.51
Be 5.06 0.02 -1.28

Heated to 2200 K, 1.5 ps at each temperature: Be12O12

---

**Spiral of single atoms of H, O and Si, Si10H8O10**

Start (Å):
Si (-0.39, 0.88, -0.07); O (-1.29, -0.05, 0.03); Si (0.14, -2.20, -0.06); O (1.56, -1.87, -0.08); H (2.63, -0.77, -0.07); Si (2.83, 0.67, -0.05); O (2.33, 1.88, 0.01); H (1.34, 3.09, 0.08); Si (-0.05, 3.50, 0.01); O (-1.41, 3.49, -0.05); H (-2.71, 2.75, -0.02); Si (-3.57, 1.75, -0.04); O (-4.17, 0.31, 0.04); H (-4.29, -1.18, 0.16); Si (-3.79, -2.57, 0.01); O (-2.79, -3.73, 0.08); H (-1.55, -4.49, -0.04); Si (-0.19, -4.88, 0.10); O (1.34, -4.92, 0.01); H (2.65, -4.42, -0.09); Si (3.84, -3.73, 0.11); O (4.76, -2.56, -0.03); H (5.52, -1.18, -0.09); Si (5.72, 0.24, -0.17); O (5.55, 1.80, -0.13); H (5.21, 3.05, -0.08); Si (4.32, 4.26, -0.07); O (3.19, 5.37, 0.07)

Relaxed: Si10H8O10
Energy released: 4087 kJ/mol, ±2%

Relaxed positions (Å):
Si (-0.13, -0.76, 2.18); O (-1.54, -1.31, 1.45); Si (-1.96, -2.03, 0.05); O (1.04, -1.38, 1.21); H (4.52, -0.87, 1.65); Si (4.62, -1.42, 0.26); O (4.21, 2.92, 0.69); H (3.81, 2.87, 1.56); Si (0.41, 2.20, -0.41); O (-0.39, 1.17, 0.63); H (-2.93, 2.28, 0.56); Si (-4.34, 1.90, 0.07); O (-4.12, 0.27, 0.17); H (-1.34, 1.34, 0.66); Si (-4.88, -1.21, 0.26); O (-3.59, -2.20, 0.06); H (-0.99, -3.71, -2.25); Si (-0.69, -3.75, -0.79); O (0.90, -3.31, -0.62); H (1.38, -0.91, -1.23); Si (1.62, -1.93, -0.20); O (3.21, -2.21, -0.06); H (4.50, -0.07, -2.61); Si (4.87, 0.33, -1.24); O (6.38, 0.98, -1.32); H (6.71, 1.40, -0.53); Si (3.49, 2.13, -0.55); O (1.95, 1.80, -0.05)